Bond strengths (calculated, isolated molecules, 298.15 K, from a machine-learned potential, ±2 kJ/mol)

**C=CCN(C)C(=O)CNC(C)=O**

{"bond": "C-N", "radicals_formed": "allyl radical ([CH2]C=C) + C[N]C(=O)CNC(C)=O", "bond_dissociation_enthalpy_kj_per_mol": 320}
{"bond": "C-C", "radicals_formed": "C=CCN(C)[C]=O + [CH2]NC(C)=O", "bond_dissociation_enthalpy_kj_per_mol": 340}
{"bond": "C-H", "radicals_formed": "C=C[CH]N(C)C(=O)CNC(C)=O + hydrogen atom ([H])", "bond_dissociation_enthalpy_kj_per_mol": 353}
{"bond": "C-H", "radicals_formed": "C=CCN(C)C(=O)[CH]NC(C)=O + hydrogen atom ([H])", "bond_dissociation_enthalpy_kj_per_mol": 355}
{"bond": "C-C", "radicals_formed": "C=CCN(C)C(=O)CN[C]=O + methyl radical ([CH3])", "bond_dissociation_enthalpy_kj_per_mol": 373}
{"bond": "C-N", "radicals_formed": "C=CC[N]C(=O)CNC(C)=O + methyl radical ([CH3])", "bond_dissociation_enthalpy_kj_per_mol": 380}
{"bond": "C-C", "radicals_formed": "vinyl radical ([CH]=C) + [CH2]N(C)C(=O)CNC(C)=O", "bond_dissociation_enthalpy_kj_per_mol": 389}
{"bond": "C-H", "radicals_formed": "[CH2]N(CC=C)C(=O)CNC(C)=O + hydrogen atom ([H])", "bond_dissociation_enthalpy_kj_per_mol": 391}
{"bond": "C-N", "radicals_formed": "[CH2]C(=O)N(C)CC=C + CC([NH])=O", "bond_dissociation_enthalpy_kj_per_mol": 394}
{"bond": "C-N", "radicals_formed": "C=CC[N]C + CC(=O)NC[C]=O", "bond_dissociation_enthalpy_kj_per_mol": 396}
{"bond": "C-N", "radicals_formed": "C=CCN(C)C(=O)C[NH] + acetyl radical (C[C]=O)", "bond_dissociation_enthalpy_kj_per_mol": 407}
{"bond": "C-H", "radicals_formed": "[CH2]C(=O)NCC(=O)N(C)CC=C + hydrogen atom ([H])", "bond_dissociation_enthalpy_kj_per_mol": 410}
{"bond": "C-H", "radicals_formed": "C=[C]CN(C)C(=O)CNC(C)=O + hydrogen atom ([H])", "bond_dissociation_enthalpy_kj_per_mol": 458}
{"bond": "N-H", "radicals_formed": "C=CCN(C)C(=O)C[N]C(C)=O + hydrogen atom ([H])", "bond_dissociation_enthalpy_kj_per_mol": 462}
{"bond": "C-H", "radicals_formed": "[CH]=CCN(C)C(=O)CNC(C)=O + hydrogen atom ([H])", "bond_dissociation_enthalpy_kj_per_mol": 465}

**CCc1cc(CO)on1**

{"bond": "C-O", "radicals_formed": "[CH2]c1cc(CC)no1 + hydroxyl radical ([OH])", "bond_dissociation_enthalpy_kj_per_mol": 333}
{"bond": "C-C", "radicals_formed": "methyl radical ([CH3]) + [CH2]c1cc(CO)on1", "bond_dissociation_enthalpy_kj_per_mol": 338}
{"bond": "C-H", "radicals_formed": "CCc1cc([CH]O)on1 + hydrogen atom ([H])", "bond_dissociation_enthalpy_kj_per_mol": 351}
{"bond": "C-H", "radicals_formed": "C[CH]c1cc(CO)on1 + hydrogen atom ([H])", "bond_dissociation_enthalpy_kj_per_mol": 380}
{"bond": "C-H", "radicals_formed": "[CH2]Cc1cc(CO)on1 + hydrogen atom ([H])", "bond_dissociation_enthalpy_kj_per_mol": 426}
{"bond": "O-H", "radicals_formed": "CCc1cc(C[O])on1 + hydrogen atom ([H])", "bond_dissociation_enthalpy_kj_per_mol": 442}
{"bond": "C-C", "radicals_formed": "CCc1c[c]on1 + [CH2]O", "bond_dissociation_enthalpy_kj_per_mol": 443}
{"bond": "C-C", "radicals_formed": "ethyl radical ([CH2]C) + OCc1c[c]no1", "bond_dissociation_enthalpy_kj_per_mol": 454}
{"bond": "C-H", "radicals_formed": "CCc1[c]c(CO)on1 + hydrogen atom ([H])", "bond_dissociation_enthalpy_kj_per_mol": 508}

**CCc1cccc(OCS(C)(=O)=O)c1**

{"bond": "C-O", "radicals_formed": "CCc1cccc([O])c1 + [CH2]S(C)(=O)=O", "bond_dissociation_enthalpy_kj_per_mol": 275}
{"bond": "C-S", "radicals_formed": "[CH2]Oc1cccc(CC)c1 + C[S](=O)=O", "bond_dissociation_enthalpy_kj_per_mol": 278}
{"bond": "C-S", "radicals_formed": "CCc1cccc(OC[S](=O)=O)c1 + methyl radical ([CH3])", "bond_dissociation_enthalpy_kj_per_mol": 300}
{"bond": "C-C", "radicals_formed": "methyl radical ([CH3]) + [CH2]c1cccc(OCS(C)(=O)=O)c1", "bond_dissociation_enthalpy_kj_per_mol": 326}
{"bond": "C-H", "radicals_formed": "C[CH]c1cccc(OCS(C)(=O)=O)c1 + hydrogen atom ([H])", "bond_dissociation_enthalpy_kj_per_mol": 367}
{"bond": "C-H", "radicals_formed": "CCc1cccc(O[CH]S(C)(=O)=O)c1 + hydrogen atom ([H])", "bond_dissociation_enthalpy_kj_per_mol": 404}
{"bond": "C-H", "radicals_formed": "[CH2]Cc1cccc(OCS(C)(=O)=O)c1 + hydrogen atom ([H])", "bond_dissociation_enthalpy_kj_per_mol": 428}
{"bond": "C-O", "radicals_formed": "CCc1c[c]ccc1 + CS(=O)(=O)C[O]", "bond_dissociation_enthalpy_kj_per_mol": 428}
{"bond": "C-C", "radicals_formed": "ethyl radical ([CH2]C) + CS(=O)(=O)COc1c[c]ccc1", "bond_dissociation_enthalpy_kj_per_mol": 430}
{"bond": "C-H", "radicals_formed": "[CH2]S(=O)(=O)COc1cccc(CC)c1 + hydrogen atom ([H])", "bond_dissociation_enthalpy_kj_per_mol": 439}
{"bond": "C-H", "radicals_formed": "CCc1[c]c(OCS(C)(=O)=O)ccc1 + hydrogen atom ([H])", "bond_dissociation_enthalpy_kj_per_mol": 471}
{"bond": "C-H", "radicals_formed": "CCc1c[c]cc(OCS(C)(=O)=O)c1 + hydrogen atom ([H])", "bond_dissociation_enthalpy_kj_per_mol": 472}
{"bond": "C-H", "radicals_formed": "CCc1[c]ccc(OCS(C)(=O)=O)c1 + hydrogen atom ([H])", "bond_dissociation_enthalpy_kj_per_mol": 475}
{"bond": "C-H", "radicals_formed": "CCc1cc[c]c(OCS(C)(=O)=O)c1 + hydrogen atom ([H])", "bond_dissociation_enthalpy_kj_per_mol": 478}

**COC(C)(NC(C)=O)OC**

{"bond": "C-C", "radicals_formed": "COC(C)(N[C]=O)OC + methyl radical ([CH3])", "bond_dissociation_enthalpy_kj_per_mol": 364}
{"bond": "C-O", "radicals_formed": "methyl radical ([CH3]) + COC(C)([O])NC(C)=O", "bond_dissociation_enthalpy_kj_per_mol": 368}
{"bond": "C-C", "radicals_formed": "CO[C](NC(C)=O)OC + methyl radical ([CH3])", "bond_dissociation_enthalpy_kj_per_mol": 370}
{"bond": "C-O", "radicals_formed": "methoxy radical (C[O]) + CO[C](C)NC(C)=O", "bond_dissociation_enthalpy_kj_per_mol": 373}
{"bond": "C-N", "radicals_formed": "COC(C)([NH])OC + acetyl radical (C[C]=O)", "bond_dissociation_enthalpy_kj_per_mol": 401}
{"bond": "C-N", "radicals_formed": "CO[C](C)OC + CC([NH])=O", "bond_dissociation_enthalpy_kj_per_mol": 403}
{"bond": "C-H", "radicals_formed": "[CH2]OC(C)(NC(C)=O)OC + hydrogen atom ([H])", "bond_dissociation_enthalpy_kj_per_mol": 406}
{"bond": "C-H", "radicals_formed": "[CH2]C(=O)NC(C)(OC)OC + hydrogen atom ([H])", "bond_dissociation_enthalpy_kj_per_mol": 412}
{"bond": "C-H", "radicals_formed": "[CH2]C(NC(C)=O)(OC)OC + hydrogen atom ([H])", "bond_dissociation_enthalpy_kj_per_mol": 435}
{"bond": "N-H", "radicals_formed": "COC(C)([N]C(C)=O)OC + hydrogen atom ([H])", "bond_dissociation_enthalpy_kj_per_mol": 462}

**Nc1nccc(C2CC2)n1**

{"bond": "C-H", "radicals_formed": "Nc1nccc([C]2CC2)n1 + hydrogen atom ([H])", "bond_dissociation_enthalpy_kj_per_mol": 429}
{"bond": "N-H", "radicals_formed": "[NH]c1nccc(C2CC2)n1 + hydrogen atom ([H])", "bond_dissociation_enthalpy_kj_per_mol": 433}
{"bond": "C-H", "radicals_formed": "Nc1n[c]cc(C2CC2)n1 + hydrogen atom ([H])", "bond_dissociation_enthalpy_kj_per_mol": 446}
{"bond": "C-H", "radicals_formed": "Nc1nccc(C2[CH]C2)n1 + hydrogen atom ([H])", "bond_dissociation_enthalpy_kj_per_mol": 456}
{"bond": "C-N", "radicals_formed": "amino radical ([NH2]) + [c]1nccc(C2CC2)n1", "bond_dissociation_enthalpy_kj_per_mol": 463}
{"bond": "C-C", "radicals_formed": "Nc1n[c]ccn1 + [CH]1CC1", "bond_dissociation_enthalpy_kj_per_mol": 465}
{"bond": "C-H", "radicals_formed": "Nc1nc[c]c(C2CC2)n1 + hydrogen atom ([H])", "bond_dissociation_enthalpy_kj_per_mol": 484}

**C=CCNC(=O)OC[N+](=O)[O-]**

{"bond": "C-N", "radicals_formed": "[CH2]OC(=O)NCC=C + O=[N+][O-]", "bond_dissociation_enthalpy_kj_per_mol": 253}
{"bond": "C-H", "radicals_formed": "C=C[CH]NC(=O)OC[N+](=O)[O-] + hydrogen atom ([H])", "bond_dissociation_enthalpy_kj_per_mol": 339}
{"bond": "C-N", "radicals_formed": "allyl radical ([CH2]C=C) + [NH]C(=O)OC[N+](=O)[O-]", "bond_dissociation_enthalpy_kj_per_mol": 352}
{"bond": "C-O", "radicals_formed": "C=CCNC([O])=O + [CH2][N+](=O)[O-]", "bond_dissociation_enthalpy_kj_per_mol": 373}
{"bond": "C-C", "radicals_formed": "vinyl radical ([CH]=C) + [CH2]NC(=O)OC[N+](=O)[O-]", "bond_dissociation_enthalpy_kj_per_mol": 400}
{"bond": "C-H", "radicals_formed": "C=CCNC(=O)O[CH][N+](=O)[O-] + hydrogen atom ([H])", "bond_dissociation_enthalpy_kj_per_mol": 417}
{"bond": "C-O", "radicals_formed": "C=CCN[C]=O + [O]C[N+](=O)[O-]", "bond_dissociation_enthalpy_kj_per_mol": 419}
{"bond": "C-N", "radicals_formed": "C=CC[NH] + O=[C]OC[N+](=O)[O-]", "bond_dissociation_enthalpy_kj_per_mol": 449}
{"bond": "C-H", "radicals_formed": "C=[C]CNC(=O)OC[N+](=O)[O-] + hydrogen atom ([H])", "bond_dissociation_enthalpy_kj_per_mol": 457}
{"bond": "N-H", "radicals_formed": "C=CC[N]C(=O)OC[N+](=O)[O-] + hydrogen atom ([H])", "bond_dissociation_enthalpy_kj_per_mol": 460}
{"bond": "C-H", "radicals_formed": "[CH]=CCNC(=O)OC[N+](=O)[O-] + hydrogen atom ([H])", "bond_dissociation_enthalpy_kj_per_mol": 470}